Bond dissociation enthalpy by substituent (computed, isolated molecules, 298.15 K, machine-learned potential, ±0.02 eV):

| substituent | molecule | product | bond dissociation enthalpy (eV) |
| --- | --- | --- | --- |
| tert-butyl | CC(C)(C)c1cc(S(C)(=O)=O)n[nH]1 | CC(C)(C)c1[c]c(S(C)(=O)=O)n[nH]1 + [H] | 5.305 |
| carbamoyl | CS(=O)(=O)c1cc(C(N)=O)[nH]n1 | CS(=O)(=O)c1[c]c(C(N)=O)[nH]n1 + [H] | 5.305 |
| ethyl | CCc1cc(S(C)(=O)=O)n[nH]1 | CCc1[c]c(S(C)(=O)=O)n[nH]1 + [H] | 5.311 |
| benzyl | CS(=O)(=O)c1cc(Cc2ccccc2)[nH]n1 | CS(=O)(=O)c1[c]c(Cc2ccccc2)[nH]n1 + [H] | 5.321 |
| 4-fluorophenyl | CS(=O)(=O)c1cc(-c2ccc(F)cc2)[nH]n1 | CS(=O)(=O)c1[c]c(-c2ccc(F)cc2)[nH]n1 + [H] | 5.321 |
| vinyl | C=Cc1cc(S(C)(=O)=O)n[nH]1 | C=Cc1[c]c(S(C)(=O)=O)n[nH]1 + [H] | 5.330 |
| H | CS(=O)(=O)c1cc[nH]n1 | CS(=O)(=O)c1[c]c[nH]n1 + [H] | 5.337 |
| formyl | CS(=O)(=O)c1cc(C=O)[nH]n1 | CS(=O)(=O)c1[c]c(C=O)[nH]n1 + [H] | 5.344 |
| acetoxy | CC(=O)Oc1cc(S(C)(=O)=O)n[nH]1 | CC(=O)Oc1[c]c(S(C)(=O)=O)n[nH]1 + [H] | 5.369 |
| methylsulfonyl | CS(=O)(=O)c1cc(S(C)(=O)=O)[nH]n1 | CS(=O)(=O)c1[c]c(S(C)(=O)=O)[nH]n1 + [H] | 5.373 |
| cyano | CS(=O)(=O)c1cc(C#N)[nH]n1 | CS(=O)(=O)c1[c]c(C#N)[nH]n1 + [H] | 5.384 |
| nitro | CS(=O)(=O)c1cc([N+](=O)[O-])[nH]n1 | CS(=O)(=O)c1[c]c([N+](=O)[O-])[nH]n1 + [H] | 5.415 |